# Calculated enthalpies of isomers of C11H13NO3 (gas phase, 298.15 K, machine-learned potential, ±0.2 kcal/mol)

| isomer | ΔH relative to the lowest isomer listed (kcal/mol) |
| --- | --- |
| O=C(/C=C\[C@H](O)c1ccncc1)CCO | 0.1 |
| O=C(/C=C/[C@H](O)c1ccncc1)CCO | 0.0 |